## Effects of one substituent (calculated, isolated molecules, 298.15 K, machine-learned potential, ±2 kJ/mol)

### Bond dissociation enthalpy

substituent	molecule	product	bond dissociation enthalpy (kJ/mol)
methylthio	COP(=O)(CC(O)CSC)OC	COP(=O)(C[CH]O)OC + [CH2]SC	323
cyano	COP(=O)(CC(O)CC#N)OC	COP(=O)(C[CH]O)OC + [CH2]C#N	336
tert-butyl	COP(=O)(CC(O)CC(C)(C)C)OC	COP(=O)(C[CH]O)OC + [CH2]C(C)(C)C	354
bromo	COP(=O)(CC(O)CBr)OC	COP(=O)(C[CH]O)OC + [CH2]Br	354
acetoxy	COP(=O)(CC(O)COC(C)=O)OC	COP(=O)(C[CH]O)OC + [CH2]OC(C)=O	356
chloro	COP(=O)(CC(O)CCl)OC	COP(=O)(C[CH]O)OC + [CH2]Cl	356
nitro	COP(=O)(CC(O)C[N+](=O)[O-])OC	COP(=O)(C[CH]O)OC + [CH2][N+](=O)[O-]	361
H	COP(=O)(CC(C)O)OC	COP(=O)(C[CH]O)OC + [CH3]	362

### Deprotonation enthalpy

substituent	molecule	product	deprotonation enthalpy (kJ/mol)
carboxy	CCNC(=O)NCC(=O)O	CCNC(=O)[N-]CC(=O)O	1423
methylsulfonyl	CCNC(=O)NCS(C)(=O)=O	CCNC(=O)[N-]CS(C)(=O)=O	1436
cyano	CCNC(=O)NCC#N	CCNC(=O)[N-]CC#N	1444
trifluoromethyl	CCNC(=O)NCC(F)(F)F	CCNC(=O)[N-]CC(F)(F)F	1464
acetamido	CCNC(=O)NCNC(C)=O	CCNC(=O)[N-]CNC(C)=O	1475
acetyl	CCNC(=O)NCC(C)=O	CCNC(=O)[N-]CC(C)=O	1475
formyl	CCNC(=O)NCC=O	CCNC(=O)[N-]CC=O	1475
mercapto	CCNC(=O)NCS	CCNC(=O)[N-]CS	1476
acetoxy	CCNC(=O)NCOC(C)=O	CCNC(=O)[N-]COC(C)=O	1482
hydroxy	CCNC(=O)NCO	CCNC(=O)[N-]CO	1487
methoxycarbonyl	CCNC(=O)NCC(=O)OC	CCNC(=O)[N-]CC(=O)OC	1490
phenyl	CCNC(=O)NCc1ccccc1	CCNC(=O)[N-]Cc1ccccc1	1491
aminomethyl	CCNC(=O)NCCN	CCNC(=O)[N-]CCN	1494
tert-butyl	CCNC(=O)NCC(C)(C)C	CCNC(=O)[N-]CC(C)(C)C	1500
vinyl	C=CCNC(=O)NCC	C=CC[N-]C(=O)NCC	1502
cyclopropyl	CCNC(=O)NCC1CC1	CCNC(=O)[N-]CC1CC1	1504
ethyl	CCCNC(=O)NCC	CCC[N-]C(=O)NCC	1508
dimethylamino	CCNC(=O)NCN(C)C	CCNC(=O)[N-]CN(C)C	1511
methyl	CCNC(=O)NCC	CC[N-]C(=O)NCC	1511
H	CCNC(=O)NC	CCNC(=O)[N-]C	1515

### Proton affinity

substituent	molecule	product	proton affinity (kJ/mol)
nitro	O=[N+]([O-])CNc1cccc(S)c1	O=[N+]([O-])C[NH2+]c1cccc(S)c1	839
bromo	Sc1cccc(NCBr)c1	Sc1cccc([NH2+]CBr)c1	865
trifluoromethyl	FC(F)(F)CNc1cccc(S)c1	FC(F)(F)C[NH2+]c1cccc(S)c1	872
hydroxy	OCNc1cccc(S)c1	OC[NH2+]c1cccc(S)c1	895
formyl	O=CCNc1cccc(S)c1	O=CC[NH2+]c1cccc(S)c1	897
carboxy	O=C(O)CNc1cccc(S)c1	O=C(O)C[NH2+]c1cccc(S)c1	900
methoxy	COCNc1cccc(S)c1	COC[NH2+]c1cccc(S)c1	903
ethynyl	C#CCNc1cccc(S)c1	C#CC[NH2+]c1cccc(S)c1	904
methoxycarbonyl	COC(=O)CNc1cccc(S)c1	COC(=O)C[NH2+]c1cccc(S)c1	913
acetyl	CC(=O)CNc1cccc(S)c1	CC(=O)C[NH2+]c1cccc(S)c1	915
vinyl	C=CCNc1cccc(S)c1	C=CC[NH2+]c1cccc(S)c1	917
methyl	CCNc1cccc(S)c1	CC[NH2+]c1cccc(S)c1	919
ethyl	CCCNc1cccc(S)c1	CCC[NH2+]c1cccc(S)c1	924
isopropyl	CC(C)CNc1cccc(S)c1	CC(C)C[NH2+]c1cccc(S)c1	927
dimethylamino	CN(C)CNc1cccc(S)c1	CN(C)C[NH2+]c1cccc(S)c1	927
phenyl	Sc1cccc(NCc2ccccc2)c1	Sc1cccc([NH2+]Cc2ccccc2)c1	928
acetamido	CC(=O)NCNc1cccc(S)c1	CC(=O)NC[NH2+]c1cccc(S)c1	931
tert-butyl	CC(C)(C)CNc1cccc(S)c1	CC(C)(C)C[NH2+]c1cccc(S)c1	933
benzyl	Sc1cccc(NCCc2ccccc2)c1	Sc1cccc([NH2+]CCc2ccccc2)c1	936
aminomethyl	NCCNc1cccc(S)c1	NCC[NH2+]c1cccc(S)c1	945